**Vibrations, calculated (gas phase, harmonic)**

CC(=O)C[C@@H](Br)CC(N)=O, C6H10BrNO2:

Harmonic vibrations (cm^-1): 47, 66, 98, 120, 142, 155, 175, 218, 270, 372, 422, 442, 479, 515, 558, 578, 645, 660, 758, 801, 892, 895, 908, 990, 1033, 1048, 1116, 1130, 1187, 1212, 1224, 1259, 1320, 1339, 1388, 1403, 1412, 1469, 1481, 1483, 1489, 1640, 1755, 1766, 3042, 3046, 3088, 3113, 3115, 3126, 3151, 3168, 3554, 3698
Zero-point energy: 100.7 kcal/mol
Entropy at 298.15 K (vibrations below 60 cm^-1 counted as 60): 448.2 J/(mol K)
Rotational constants (GHz): 1.156, 0.693, 0.482

CS/C=C\[C@@H](O)Cl, C4H7ClOS:

Harmonic vibrations (cm^-1): 33, 55, 133, 164, 187, 282, 324, 380, 438, 460, 599, 677, 737, 770, 782, 948, 978, 997, 1045, 1129, 1190, 1275, 1299, 1347, 1365, 1450, 1478, 1492, 1659, 3051, 3082, 3143, 3155, 3167, 3201, 3833
Zero-point energy: 66.2 kcal/mol
Entropy at 298.15 K (vibrations below 60 cm^-1 counted as 60): 393.9 J/(mol K)
Rotational constants (GHz): 3.541, 0.882, 0.777